Enthalpies of isomers of C13H23N (computed, isolated molecules, 298.15 K, machine-learned potential, ±0.01 eV):

isomer,ΔH relative to the lowest isomer listed (eV)
C1CC[C@@H]2CC[C@@H]3CCN[C@H]3[C@H]2CC1,0.222
C1CC[C@@H]2CC[C@@H]3CCN[C@@H]3[C@@H]2CC1,0.119
C1CC[C@@H]2CC[C@H]3CCN[C@@H]3[C@@H]2CC1,0.007
C1CC[C@@H]2CC[C@@H]3CCN[C@@H]3[C@H]2CC1,0.000